Computed reaction energies (gas phase, 298.15 K, ±0.6 kcal/mol)

reaction: type; ΔH (kcal/mol)
- C=CC(C=O)OC=N + O -> N=COC(C=O)CCO: addition of water to the C=C bond; -13.1
- C=CC(C=O)OC=N + Br -> CC(Br)C(C=O)OC=N: addition of hydrogen bromide to the C=C bond; -19.2
- C=CC(C=O)OC=N + C -> C=CC(C)OC=N + C=O: exchange of groups with methane; 7.3
- C=CC(C=O)OC=N + NO -> C=CC(C=NO)OC=N + O: oxime formation; -12.6
- C=CC(C=O)OC=N + Cl -> CC(Cl)C(C=O)OC=N: addition of hydrogen chloride to the C=C bond; -17.3
- C=CC(C=O)OC=N + O -> CC(O)C(C=O)OC=N: addition of water to the C=C bond; -14.6
- C=CC(C=O)OC=N + O -> C=CC(OC=N)C(O)O: hydration of the carbonyl group; -8.5
- C=CC(C=O)OC=N + Cl -> N=COC(C=O)CCCl: addition of hydrogen chloride to the C=C bond; -16.3
- O=[N+]([O-])c1ccc(C=CCO)cc1 + ClCl -> O=[N+]([O-])c1ccc(C=CCO)c(Cl)c1 + Cl: chlorination of the aromatic ring; -27.6
- O=[N+]([O-])c1ccc(C=CCO)cc1 + C=CC=C -> O=[N+]([O-])c1ccc(C2CC=CCC2CO)cc1: Diels-Alder reaction with 1,3-butadiene; -38.6
- O=[N+]([O-])c1ccc(C=CCO)cc1 + O[N+](=O)[O-] -> O=[N+]([O-])c1ccc(C=CCO)c([N+](=O)[O-])c1 + O: nitration of the aromatic ring with nitric acid; -24.2
- O=[N+]([O-])c1ccc(C=CCO)cc1 + Br -> O=[N+]([O-])c1ccc(CC(Br)CO)cc1: addition of hydrogen bromide to the C=C bond; -17.4
- O=[N+]([O-])c1ccc(C=CCO)cc1 + [H][H] -> O=[N+]([O-])c1ccc(CCCO)cc1: hydrogenation of the C=C bond; -27.9
- O=[N+]([O-])c1ccc(C=CCO)cc1 + Br -> O=[N+]([O-])c1ccc(C(Br)CCO)cc1: addition of hydrogen bromide to the C=C bond; -15.2
- O=[N+]([O-])c1ccc(C=CCO)cc1 + O[N+](=O)[O-] -> O=[N+]([O-])c1ccc(C=CCO)cc1[N+](=O)[O-] + O: nitration of the aromatic ring with nitric acid; -19.3
- O=[N+]([O-])c1ccc(C=CCO)cc1 + 3 [H][H] -> Nc1ccc(C=CCO)cc1 + 2 O: reduction of the nitro group with hydrogen; -109.7
- CC(O)=CS(C)=O + [H][H] -> CC(O)CS(C)=O: hydrogenation of the C=C bond; -20.5
- CC(O)=CS(C)=O + Br -> CC(O)C(Br)S(C)=O: addition of hydrogen bromide to the C=C bond; -6.0
- CC(O)=CS(C)=O + ClCl -> CS(=O)C=C(O)CCl + Cl: chlorination of a saturated carbon; -25.4
- CC(O)=CS(C)=O + C=CC=C -> CS(=O)C1CC=CCC1(C)O: Diels-Alder reaction with 1,3-butadiene; -33.4
- CC(O)=CS(C)=O + O -> CC(O)C(O)S(C)=O: addition of water to the C=C bond; -4.0
- CC(O)=CS(C)=O + Cl -> CS(=O)CC(C)(O)Cl: addition of hydrogen chloride to the C=C bond; -11.2
- CC(O)=CS(C)=O + C -> CC + CS(=O)C=CO: exchange of groups with methane; 9.3
- CC(O)=CS(C)=O + BrBr -> CS(=O)C(Br)C(C)(O)Br: addition of bromine to the C=C bond; -20.8